Bonds broken and formed (computed, gas phase, 298.15 K, bond dissociation enthalpies in kcal/mol, ±0.5 kcal/mol)

N#CCC1NC1O + chloromethane (CCl) -> methane (C) + N#CCC1(Cl)NC1O; broken H-C in N#CCC1NC1O 103.0, C-Cl in chloromethane (CCl) 83.6; formed H-C in methane (C) 104.7, C-Cl in N#CCC1(Cl)NC1O 87.1; ΔH 186.6 - 191.8 = -5.2 kcal/mol

Nc1ncccc1[N+](=O)[O-] + hydrogen peroxide (OO) -> O=[N+]([O-])c1cccnc1O + hydroxylamine (NO); broken C-N in Nc1ncccc1[N+](=O)[O-] 110.3, O-O in hydrogen peroxide (OO) 50.1; formed C-O in O=[N+]([O-])c1cccnc1O 116.1, N-O in hydroxylamine (NO) 63.6; ΔH 160.4 - 179.7 = -19.3 kcal/mol